Calculated positions (Å), a relaxed molecule. Atoms in the order of the SMILES, hydrogens last

Nc1ccc(/C=C\OCC(F)F)cc1:

atom x y z
N1 3.754 2.051 -1.904
C2 2.620 1.706 -1.164
C3 2.137 0.395 -1.167
C4 1.049 0.033 -0.389
C5 0.399 0.969 0.427
C6 -0.747 0.666 1.280
C7 -1.437 -0.471 1.419
O8 -1.133 -1.619 0.739
C9 -2.022 -2.695 0.937
C10 -3.201 -2.609 -0.002
F11 -3.916 -3.759 0.092
F12 -4.021 -1.592 0.364
C13 0.896 2.278 0.423
C14 1.983 2.646 -0.353
H15 3.806 3.027 -2.144
H16 3.911 1.471 -2.711
H17 2.626 -0.349 -1.784
H18 0.701 -0.988 -0.413
H19 -1.106 1.481 1.896
H20 -2.280 -0.537 2.092
H21 -2.390 -2.734 1.964
H22 -1.474 -3.609 0.718
H23 -2.913 -2.453 -1.040
H24 0.417 3.023 1.045
H25 2.345 3.666 -0.329